Tautomers, calculated (isolated molecules, 298.15 K, ±0.3 kcal/mol):

tautomer A	tautomer B	ΔH (A to B) (kcal/mol)	ΔG (A to B) (kcal/mol)	B at equilibrium (%)
CSCC#CO	CSCC=C=O	-31.0	-30.1	>99
C[Si](C)(C)CC#CO	C[Si](C)(C)CC=C=O	-27.7	-26.9	>99